Calculated conformers (gas phase, atoms numbered as in the SMILES, hydrogens last, from a machine-learned potential, ±0.1 kcal/mol)

**O=C1O[C@H]([N+](=O)[O-])C[C@@H]1O**

conformer: shape, energy above the lowest (kcal/mol)
1: O3-C4-N5-O6 138°; C8-C9-O10-H15 -63°; hydrogen bond O10-H···O7 2.07 Å, 0.00
2: O3-C4-N5-O6 144°; C8-C9-O10-H15 -151°, 0.97

15
O=C1O[C@H]([N+](=O)[O-])C[C@@H]1O conformer 1, 0.00 kcal/mol
O -1.5648 -0.7140 -2.2122
C -0.7726 -0.4995 -1.3579
O -0.4780 -1.4478 -0.3887
C 0.4102 -0.9398 0.5504
N -0.3745 -0.5013 1.7776
O 0.1025 -0.7818 2.8586
O -1.3983 0.1389 1.5864
C 1.0856 0.2792 -0.0721
C 0.0637 0.7591 -1.0994
O -0.7420 1.8307 -0.6858
H 1.0680 -1.7210 0.9112
H 1.3394 1.0452 0.6555
H 1.9959 -0.0569 -0.5643
H 0.5281 1.0663 -2.0315
H -1.2632 1.5427 0.0723

15
O=C1O[C@H]([N+](=O)[O-])C[C@@H]1O conformer 2, 0.97 kcal/mol
O 1.2401 -1.1858 -2.0769
C 0.5305 -0.6437 -1.2910
O 0.3362 0.7067 -1.2553
C -0.3878 1.0651 -0.1068
N 0.3724 2.1539 0.6101
O -0.3195 3.0023 1.1503
O 1.5825 2.0712 0.6431
C -0.4784 -0.1690 0.7927
C -0.3126 -1.2946 -0.2100
O 0.3046 -2.4208 0.3367
H -1.3369 1.5156 -0.3772
H 0.3720 -0.1902 1.4730
H -1.4030 -0.1970 1.3583
H -1.2755 -1.5475 -0.6707
H 0.7755 -2.8661 -0.3762

**O=C1O[C@H]([N+](=O)[O-])C[C@@H]1c1ccccc1**

1: O3-C4-N5-O6 -13°; C8-C9-C10-C11 175°, 0.00
2: O3-C4-N5-O6 166°; C8-C9-C10-C11 -110°, 0.02
3: O3-C4-N5-O6 150°; C8-C9-C10-C11 -64°, 0.17
4: O3-C4-N5-O6 -40°; C8-C9-C10-C11 6°, 1.81

**O=C1O[C@H](c2ccccc2)C[C@H]1C(F)(F)F**

1: O3-C4-C5-C6 176°; C11-C12-C13-F14 -175°, 0.00
2: O3-C4-C5-C6 -36°; C11-C12-C13-F14 177°, 0.12

**O=C1O[C@H](c2ccccc2)C[C@@H]1C(F)(F)F**

1: O3-C4-C5-C6 -41°; C11-C12-C13-F14 56°, 0.00
2: O3-C4-C5-C6 180°; C11-C12-C13-F14 180°, 1.49

**O=C1O[C@H](c2ccccc2)C[C@H]1CO**

1: O3-C4-C5-C6 173°; C11-C12-C13-O14 -179°; C12-C13-O14-H26 -54°; hydrogen bond O14-H···O1 2.11 Å, 0.00
2: O3-C4-C5-C6 178°; C11-C12-C13-O14 62°; C12-C13-O14-H26 75°, 0.29
3: O3-C4-C5-C6 -35°; C11-C12-C13-O14 179°; C12-C13-O14-H26 -45°; hydrogen bond O14-H···O1 2.16 Å, 1.71
4: O3-C4-C5-C6 -21°; C11-C12-C13-O14 52°; C12-C13-O14-H26 167°, 2.13
5: O3-C4-C5-C6 -6°; C11-C12-C13-O14 -64°; C12-C13-O14-H26 -176°, 2.22

**O=C1O[C@H](c2ccccc2)C[C@@H]1CO**

1: O3-C4-C5-C6 153°; C11-C12-C13-O14 179°; C12-C13-O14-H26 55°; hydrogen bond O14-H···O1 2.10 Å, 0.00
2: O3-C4-C5-C6 140°; C11-C12-C13-O14 -62°; C12-C13-O14-H26 -75°, 0.34
3: O3-C4-C5-C6 -33°; C11-C12-C13-O14 64°; C12-C13-O14-H26 177°, 2.19